Geometry and vibrations, computed (isolated molecules, Å, at the energy minimum):

**C=CCCC(=O)/C=C\CCl, C8H11ClO**

Harmonic vibrations (cm^-1): 7, 39, 63, 86, 99, 146, 231, 257, 260, 341, 360, 432, 519, 561, 662, 677, 706, 776, 861, 868, 925, 931, 937, 1006, 1009, 1030, 1045, 1058, 1090, 1172, 1187, 1205, 1249, 1276, 1281, 1316, 1362, 1386, 1442, 1455, 1459, 1475, 1484, 1669, 1692, 1743, 3025, 3046, 3067, 3096, 3096, 3140, 3165, 3166, 3176, 3186, 3234
Zero-point energy: 450.0 kJ/mol
Entropy at 298.15 K (vibrations below 60 cm^-1 counted as 60): 449.8 J/(mol K)
Rotational constants (GHz): 3.971, 0.357, 0.346

21
C=CCCC(=O)/C=C\CCl C8H11ClO
C 1.6526 3.1386 1.5545
C 0.7697 2.2932 1.0244
C 0.1484 1.1556 1.7746
C 0.4967 -0.1985 1.1682
C -0.1741 -0.4615 -0.1609
O -1.0036 0.2973 -0.6283
C 0.2214 -1.7132 -0.8475
C -0.4855 -2.2934 -1.8262
C -1.7701 -1.7906 -2.3957
Cl -2.7562 -3.1673 -2.9755
H 1.9642 3.0507 2.5876
H 2.0795 3.9436 0.9742
H 0.4701 2.4088 -0.0105
H -0.9371 1.2664 1.7707
H 0.4826 1.1811 2.8123
H 1.5770 -0.3006 1.0336
H 0.2006 -1.0141 1.8352
H 1.1291 -2.1942 -0.5062
H -0.1129 -3.2141 -2.2575
H -1.5937 -1.1472 -3.2542
H -2.3588 -1.2406 -1.6725

**O=C1OC[C@H](Cc2ccccc2)[C@H]1CCO, C13H16O3**

Harmonic vibrations (cm^-1): 23, 50, 54, 93, 99, 138, 171, 196, 218, 271, 273, 334, 352, 407, 412, 434, 478, 541, 542, 588, 618, 629, 669, 713, 714, 766, 793, 828, 860, 862, 898, 926, 940, 955, 989, 1007, 1018, 1032, 1049, 1054, 1073, 1078, 1098, 1114, 1121, 1154, 1165, 1174, 1193, 1200, 1226, 1236, 1251, 1271, 1299, 1312, 1334, 1338, 1360, 1379, 1388, 1390, 1396, 1423, 1437, 1482, 1487, 1492, 1528, 1530, 1534, 1633, 1654, 1831, 3002, 3022, 3025, 3040, 3047, 3062, 3078, 3090, 3104, 3132, 3166, 3169, 3187, 3196, 3209, 3806
Zero-point energy: 711.3 kJ/mol
Entropy at 298.15 K (vibrations below 60 cm^-1 counted as 60): 500.3 J/(mol K)
Rotational constants (GHz): 1.001, 0.348, 0.310

32
O=C1OC[C@H](Cc2ccccc2)[C@H]1CCO C13H16O3
O 3.9029 -0.5963 0.5701
C 3.0658 0.1247 0.1030
O 3.3413 1.0068 -0.8795
C 2.1493 1.7182 -1.2461
C 0.9790 0.8802 -0.7376
C -0.2674 1.7243 -0.4930
C -1.4581 0.9098 -0.0656
C -2.0912 0.0598 -0.9739
C -3.1616 -0.7332 -0.5802
C -3.6207 -0.6838 0.7328
C -3.0059 0.1677 1.6428
C -1.9320 0.9580 1.2436
C 1.5993 0.2229 0.4937
C 1.0562 -1.1116 0.9911
C 0.8359 -2.1373 -0.1101
O 1.9253 -2.2256 -1.0139
H 2.1725 2.7004 -0.7684
H 2.1589 1.8430 -2.3252
H 0.7643 0.1065 -1.4767
H -0.5087 2.2648 -1.4124
H -0.0443 2.4756 0.2685
H -1.7418 0.0183 -1.9983
H -3.6391 -1.3857 -1.2976
H -4.4538 -1.2991 1.0406
H -3.3607 0.2181 2.6627
H -1.4567 1.6196 1.9570
H 1.5733 0.9415 1.3229
H 0.1127 -0.9628 1.5175
H 1.7774 -1.4997 1.7137
H -0.0269 -1.8655 -0.7166
H 0.6220 -3.1094 0.3421
H 2.7329 -2.3503 -0.5073

**O=C(O)CC=C=CCC(=O)O, C7H8O4**

Harmonic vibrations (cm^-1): 24, 62, 68, 92, 117, 151, 199, 257, 318, 407, 420, 503, 533, 578, 579, 604, 627, 689, 724, 803, 849, 875, 903, 930, 968, 983, 1063, 1147, 1158, 1168, 1223, 1257, 1284, 1305, 1335, 1402, 1410, 1459, 1467, 1482, 1809, 1820, 2031, 3063, 3067, 3113, 3126, 3158, 3168, 3723, 3767
Zero-point energy: 378.4 kJ/mol
Entropy at 298.15 K (vibrations below 60 cm^-1 counted as 60): 443.5 J/(mol K)
Rotational constants (GHz): 1.931, 0.706, 0.580

19
O=C(O)CC=C=CCC(=O)O C7H8O4
O -1.5904 1.6855 -0.0695
C -1.7876 1.2209 1.0237
O -2.9007 1.4915 1.7301
C -0.8920 0.2591 1.7683
C 0.5459 0.3447 1.3457
C 1.1463 -0.5944 0.6622
C 1.6869 -1.4745 -0.1393
C 1.6058 -1.3469 -1.6472
C 0.8576 -0.0903 -2.0055
O 1.3711 0.9518 -2.3135
O -0.4688 -0.2565 -1.8683
H -3.4421 2.0693 1.1771
H -1.2847 -0.7396 1.5721
H -1.0081 0.4465 2.8349
H 1.0990 1.2359 1.6185
H 2.2242 -2.3251 0.2607
H 2.6061 -1.2878 -2.0709
H 1.0954 -2.2169 -2.0603
H -0.8637 0.6267 -1.8190